Distorted molecules: calculated positions (Å) and forces (eV/Å, ±0.009); atoms in the order of the SMILES, hydrogens last

## C#CCc1ccc(S)s1

Energy above the relaxed shape: 4.94 eV

C1: at (2.58, -0.63, -2.44); force (8.29, -3.53, -2.01)
C2: at (1.49, -0.35, -2.20); force (-9.61, 5.41, 2.05)
C3: at (0.06, 0.63, -1.82); force (2.61, -3.39, -4.99)
C4: at (-0.29, 0.10, -0.55); force (0.93, 2.68, 5.60)
C5: at (-1.42, -0.35, 0.09); force (-2.17, -0.67, -12.35)
C6: at (-1.58, -0.32, 1.33); force (1.72, 1.84, 10.79)
C7: at (-0.54, 0.30, 2.15); force (0.01, -0.63, -2.56)
S8: at (-0.26, 0.44, 3.90); force (-1.01, 0.48, -0.56)
S9: at (0.70, 0.90, 1.10); force (-1.18, -1.47, -2.05)
H10: at (3.51, -1.17, -2.70); force (-1.14, 0.99, 0.39)
H11: at (0.31, 1.75, -2.14); force (-0.76, -2.60, 1.20)
H12: at (-0.66, 0.03, -2.56); force (1.17, 2.01, 1.22)
H13: at (-2.40, -0.63, -0.78); force (2.95, 0.54, 2.88)
H14: at (-2.39, -0.51, 1.93); force (-2.13, -1.15, 0.53)
H15: at (0.54, -0.60, 4.07); force (0.33, -0.51, -0.13)

## COc1ccc([C@H]2CC[C@H](C(C)=O)C2)cc1

Energy above the relaxed shape: 0.75 eV

C1: at (-2.53, -3.61, -3.72); force (-0.71, 1.93, -3.19)
O2: at (-1.21, -3.43, -3.39); force (0.97, 1.28, 1.88)
C3: at (-0.99, -2.51, -2.34); force (0.71, -1.72, -1.74)
C4: at (0.33, -2.38, -1.96); force (1.62, 0.36, 0.31)
C5: at (0.75, -1.51, -0.96); force (-2.67, 0.48, 0.27)
C6: at (-0.28, -0.75, -0.29); force (1.14, -0.33, -0.16)
C7: at (0.07, 0.19, 0.83); force (-0.16, 0.50, 0.23)
C8: at (0.80, -0.38, 2.04); force (-1.84, -2.44, 0.12)
C9: at (1.27, 0.78, 2.83); force (0.73, 1.45, 0.16)
C10: at (1.47, 1.95, 1.81); force (2.15, -2.09, -0.37)
C11: at (0.69, 3.14, 2.06); force (-1.36, 0.87, -0.02)
C12: at (1.15, 4.44, 1.47); force (1.21, 0.56, 0.96)
O13: at (-0.38, 3.07, 2.62); force (-0.51, 0.16, 0.45)
C14: at (1.01, 1.30, 0.48); force (1.45, 1.49, -2.77)
C15: at (-1.59, -0.90, -0.70); force (-0.57, 0.05, -0.07)
C16: at (-1.96, -1.79, -1.74); force (-1.08, 0.98, 1.08)
H17: at (-3.01, -2.63, -4.14); force (0.79, -1.55, 0.66)
H18: at (-2.50, -4.32, -4.56); force (-0.37, 0.02, 0.34)
H19: at (-3.15, -3.94, -2.95); force (-0.75, -0.74, 1.34)
H20: at (1.11, -2.91, -2.48); force (-0.17, -0.33, -0.23)
H21: at (1.77, -1.41, -0.66); force (0.48, -0.07, -0.02)
H22: at (-0.83, 0.71, 1.15); force (-0.28, -0.38, 0.28)
H23: at (1.61, -1.05, 1.69); force (-0.13, 0.38, 0.18)
H24: at (0.09, -1.04, 2.63); force (0.90, 0.57, -0.53)
H25: at (0.55, 1.13, 3.55); force (-0.44, -0.14, 0.28)
H26: at (2.19, 0.58, 3.37); force (0.18, -0.03, 0.10)
H27: at (2.55, 2.20, 1.74); force (-0.69, 0.02, -0.08)
H28: at (1.48, 4.32, 0.45); force (-0.05, 0.04, -0.21)
H29: at (0.39, 5.21, 1.59); force (0.00, -0.15, -0.18)
H30: at (2.05, 4.74, 2.07); force (-0.68, -0.16, -0.57)
H31: at (0.59, 2.08, -0.26); force (0.37, -1.15, 1.07)
H32: at (1.91, 0.87, -0.07); force (-0.96, 0.49, 0.75)
H33: at (-2.39, -0.31, -0.21); force (0.62, -0.43, -0.27)
H34: at (-3.01, -1.89, -1.98); force (0.09, 0.04, -0.07)

## CC(=O)C/C=C\[C@H]1C[C@@H]1[SiH3]

Energy above the relaxed shape: 9.76 eV

C1: at (-2.65, 0.21, -0.01); force (10.68, -6.16, -1.32)
C2: at (-2.46, -0.20, -1.46); force (-0.08, 1.07, -3.58)
O3: at (-3.19, 0.15, -2.42); force (0.67, -0.46, 2.71)
C4: at (-1.17, -0.89, -1.96); force (2.15, -3.12, 1.67)
C5: at (0.07, 0.09, -2.13); force (-5.87, -8.25, 6.51)
C6: at (0.82, 0.27, -1.16); force (7.04, 4.78, 1.89)
C7: at (0.96, -0.30, 0.20); force (12.35, 18.46, -5.53)
C8: at (2.51, -0.37, 0.57); force (0.95, 7.90, -7.19)
C9: at (1.68, 0.65, 1.09); force (-4.69, 1.28, 6.07)
Si10: at (0.72, 0.25, 2.91); force (2.48, -1.55, -2.39)
H11: at (-2.75, -0.78, 0.51); force (0.20, 1.16, 0.05)
H12: at (-1.48, 0.74, 0.33); force (-3.70, -1.65, -0.81)
H13: at (-3.35, 0.79, 0.14); force (-7.01, 5.87, 1.43)
H14: at (-0.74, -1.76, -1.20); force (-1.38, 1.99, -1.43)
H15: at (-1.30, -1.50, -2.91); force (-0.39, 1.22, 1.17)
H16: at (-0.06, 0.50, -2.91); force (-0.54, 6.19, -10.49)
H17: at (1.69, 1.20, -1.55); force (-2.10, -2.68, 1.87)
H18: at (0.57, -1.02, 0.24); force (-9.87, -17.43, 3.02)
H19: at (2.71, -1.00, 1.22); force (2.65, -6.33, 5.35)
H20: at (3.39, 0.41, 0.05); force (-2.20, -3.67, 0.56)
H21: at (1.83, 1.73, 0.94); force (-0.49, -0.94, -0.56)
H22: at (-0.60, 0.86, 2.90); force (-0.44, 0.00, 0.11)
H23: at (1.63, 0.85, 3.89); force (-0.27, -0.23, 0.58)
H24: at (0.71, -1.45, 2.87); force (-0.13, 2.54, 0.30)

## CC(=O)N[C@H]1CC[C@@H]1F

Energy above the relaxed shape: 4.42 eV

C1: at (-0.05, -2.13, -2.47); force (-4.58, 3.31, 3.56)
C2: at (-0.30, -1.12, -1.05); force (-5.39, -5.17, -1.67)
O3: at (-1.42, -1.48, -0.46); force (4.97, 2.74, -1.36)
N4: at (0.68, -0.26, -0.76); force (-0.05, -0.76, -3.13)
C5: at (0.52, 0.77, 0.14); force (6.75, -0.63, 2.96)
C6: at (-0.59, 1.47, 0.57); force (-9.30, 7.40, -5.41)
C7: at (-0.47, 1.56, 1.98); force (3.22, -3.47, 3.69)
C8: at (0.45, 0.22, 1.55); force (-2.03, -0.56, 2.58)
F9: at (1.56, -0.13, 2.21); force (1.41, 0.05, 0.51)
H10: at (-1.06, -2.31, -2.90); force (1.03, 0.26, 0.50)
H11: at (0.59, -1.64, -3.06); force (2.64, 1.52, -2.73)
H12: at (0.31, -2.91, -1.96); force (1.48, -3.31, 1.14)
H13: at (1.37, -0.23, -1.53); force (-0.58, 0.39, 0.95)
H14: at (1.45, 1.53, 0.17); force (-1.71, -1.86, -0.54)
H15: at (-1.62, 1.27, 0.25); force (0.42, -1.59, 0.08)
H16: at (-0.71, 2.50, 0.08); force (0.78, -0.66, 0.46)
H17: at (-1.22, 1.30, 2.80); force (1.15, 0.98, -1.70)
H18: at (0.40, 2.18, 2.19); force (-0.62, 0.91, 0.95)
H19: at (-0.25, -0.64, 1.67); force (0.39, 0.47, -0.83)